Heats of reaction (calculated, gas phase, 298.15 K, ±0.6 kcal/mol)

| reaction | type | ΔH (kcal/mol) |
| --- | --- | --- |
| N#CCCCCOS(=O)(=O)O + chlorine, ClCl ⇌ N#CCC(Cl)CCOS(=O)(=O)O + hydrogen chloride, Cl | chlorination of a saturated carbon | -27.1 |
| N#CCCCCOS(=O)(=O)O + chlorine, ClCl ⇌ N#CC(Cl)CCCOS(=O)(=O)O + hydrogen chloride, Cl | chlorination of a saturated carbon | -21.9 |
| N#CCCCCOS(=O)(=O)O + water, O ⇌ NC(=O)CCCCOS(=O)(=O)O | addition of water to the C≡N bond | -20.4 |
| N#CCCCCOS(=O)(=O)O + methane, C ⇌ CCC#N + CCCOS(=O)(=O)O | exchange of groups with methane | 6.3 |
| NC(=O)CCCCBr + chlorine, ClCl ⇌ NC(=O)CCC(Cl)CBr + hydrogen chloride, Cl | chlorination of a saturated carbon | -30.6 |
| NC(=O)CCCCBr + water, O ⇌ ammonia, N + O=C(O)CCCCBr | hydrolysis of the C(=O)-N bond | 0.6 |
| NC(=O)CCCCBr + ammonia, N ⇌ NCCCCC(N)=O + hydrogen bromide, Br | exchange of bromine for amino | 5.6 |
| NC(=O)CCCCBr ⇌ C=CCCC(N)=O + hydrogen bromide, Br | loss of hydrogen bromide | 17.5 |
| NC(=O)CCCCC(N)=O + methane, C ⇌ CCC(N)=O + CCCC(N)=O | exchange of groups with methane | 5.9 |
| NC(=O)CCCCC(N)=O + methane, C ⇌ CCCCCC(N)=O + formamide, NC=O | exchange of groups with methane | 11.7 |
| NC(=O)CCCCC(N)=O + chlorine, ClCl ⇌ NC(=O)CCC(Cl)CC(N)=O + hydrogen chloride, Cl | chlorination of a saturated carbon | -31.5 |
| NC(=O)CCCCC(N)=O + chlorine, ClCl ⇌ NC(=O)CCCC(Cl)C(N)=O + hydrogen chloride, Cl | chlorination of a saturated carbon | -29.0 |
| NC(=O)CCCCC1CC1 + water, O ⇌ ammonia, N + O=C(O)CCCCC1CC1 | hydrolysis of the C(=O)-N bond | 0.4 |
| NC(=O)CCCCC1CC1 + methane, C ⇌ acetamide, CC(N)=O + CCCCC1CC1 | exchange of groups with methane | 3.2 |
| NC(=O)CCCCC1CC1 + hydrogen, [H][H] ⇌ CCCCCCCC(N)=O | opening of the three-membered ring with hydrogen | -35.2 |
| NC(=O)CCCCC1CC1 + hydrogen, [H][H] ⇌ CC(C)CCCCC(N)=O | opening of the three-membered ring with hydrogen | -37.4 |